Bond dissociation enthalpies of CC(=O)Oc1ccnc(CO)c1 (calculated, isolated molecules, 298.15 K, ±0.02 eV):

bond: radicals formed | bond dissociation enthalpy (eV)
- C-H: CC(=O)Oc1[c]cnc(CO)c1 + hydrogen atom ([H]) | 4.968
- C-H: CC(=O)Oc1[c]c(CO)ncc1 + hydrogen atom ([H]) | 4.928
- C-H: CC(=O)Oc1c[c]nc(CO)c1 + hydrogen atom ([H]) | 4.716
- O-H: CC(=O)Oc1ccnc(C[O])c1 + hydrogen atom ([H]) | 4.611
- C-O: CC([O])=O + OCc1c[c]ccn1 | 4.328
- C-H: [CH2]C(=O)Oc1ccnc(CO)c1 + hydrogen atom ([H]) | 4.274
- C-C: CC(=O)Oc1c[c]ncc1 + [CH2]O | 4.257
- C-C: methyl radical ([CH3]) + O=[C]Oc1ccnc(CO)c1 | 4.062
- C-O: [CH2]c1cc(OC(C)=O)ccn1 + hydroxyl radical ([OH]) | 3.682
- C-O: acetyl radical (C[C]=O) + [O]c1ccnc(CO)c1 | 3.574
- C-H: CC(=O)Oc1ccnc([CH]O)c1 + hydrogen atom ([H]) | 3.460